Calculated enthalpies of isomers (gas phase, 298.15 K, ±0.7 kcal/mol):

C8H13N5O3:

isomer: ΔH relative to the lowest isomer listed (kcal/mol)
- O=C(OC1CNCCCNC1)c1nnon1: 0.0
- CN(C)C(=O)[C@]1(Oc2c[nH]nc2NO)CN1: 5.7

C6H16N2OSi:

- CNC(=O)[C@H](N)[Si](C)(C)C: 0.0
- CO/C(C[SiH3])=N/CN(C)C: 61.4

C11H14N2O2:

- CN(/C=C/C(N)=O)COc1ccccc1: 0.0
- Cc1ccc(CN(C)/C=C/[N+](=O)[O-])cc1: 64.3